Geometry and vibrations (computed, gas phase, Å, at the energy minimum):

**CN(/C=C\c1ccc(N)cc1)CC(=O)O, C11H14N2O2**

Vibrational wavenumbers, cm⁻¹: 23, 49, 63, 69, 100, 148, 176, 187, 230, 251, 276, 318, 328, 384, 404, 418, 465, 467, 492, 509, 567, 633, 644, 650, 651, 714, 734, 754, 791, 833, 843, 854, 867, 920, 946, 961, 989, 1000, 1033, 1075, 1092, 1145, 1148, 1163, 1187, 1197, 1218, 1243, 1305, 1319, 1323, 1339, 1356, 1373, 1419, 1443, 1455, 1466, 1480, 1498, 1527, 1557, 1622, 1655, 1672, 1690, 1822, 3012, 3057, 3093, 3106, 3129, 3144, 3166, 3168, 3172, 3183, 3192, 3564, 3667, 3771
Zero-point energy: 6.507 eV
Entropy at 298.15 K (vibrations below 60 cm^-1 counted as 60): 506.6 J/(mol K)
Rotational constants (GHz): 1.086, 0.314, 0.294

29
CN(/C=C\c1ccc(N)cc1)CC(=O)O
C 0.9073 -1.1081 -0.2989
H 0.9672 -5.0390 0.1451
O -2.0342 1.6828 2.6210
N 0.8164 1.9656 0.3620
H 1.7128 -2.8165 0.7111
O -1.6822 3.1704 0.9796
C -0.0345 1.4346 1.3964
C 0.3050 1.8968 -0.9453
C -0.8891 -2.8778 -1.4473
H -1.5950 -3.5630 -1.8992
H 0.6759 4.0603 0.7211
H -0.3135 0.4037 1.1785
C 1.4115 3.2508 0.6945
C -1.3193 2.2123 1.6067
C 0.9623 -2.4571 0.0183
H -0.3197 -5.3282 -0.8623
H -2.8372 2.2137 2.6941
H 2.1767 3.4895 -0.0404
N 0.0716 -4.7081 -0.1730
H 1.6268 -0.4283 0.1368
H 0.5039 1.4171 2.3455
C -0.1095 0.7973 -1.5998
H -0.5465 0.9806 -2.5734
C -0.9323 -1.5293 -1.7659
H 1.8927 3.1771 1.6687
C -0.0482 -0.6085 -1.1929
H -1.6697 -1.1779 -2.4763
C 0.0608 -3.3614 -0.5465
H 0.2402 2.8502 -1.4581

**O=C[C@@H](O)Cc1ccc([N+](=O)[O-])cc1, C9H9NO4**

Vibrational wavenumbers, cm⁻¹: 29, 43, 55, 88, 106, 167, 211, 284, 302, 319, 362, 382, 418, 439, 476, 529, 579, 640, 646, 708, 724, 769, 807, 839, 852, 871, 876, 900, 983, 998, 1007, 1037, 1040, 1115, 1134, 1142, 1199, 1218, 1236, 1271, 1322, 1336, 1347, 1372, 1388, 1398, 1443, 1452, 1485, 1536, 1586, 1651, 1656, 1777, 2968, 2990, 3054, 3108, 3179, 3209, 3236, 3237, 3718
Zero-point energy: 4.727 eV
Entropy at 298.15 K (vibrations below 60 cm^-1 counted as 60): 468.3 J/(mol K)
Rotational constants (GHz): 1.542, 0.349, 0.340

23
O=C[C@@H](O)Cc1ccc([N+](=O)[O-])cc1
C -0.1007 0.0563 -2.0279
C -0.4973 -0.0812 -0.5851
H -0.5520 0.9524 -2.4574
H 1.6133 0.3485 -3.2787
O -1.3697 -1.5234 4.0369
H 1.5982 2.2680 -1.6129
C -1.2916 0.9237 1.4731
H -0.6249 -2.3710 1.9344
C -0.7091 -1.4313 1.4123
H 2.7079 -0.8627 -1.2128
H -0.0227 -2.1694 -0.4763
O 2.0282 -1.0817 -1.8648
C 2.0127 1.2643 -1.4265
N -1.5163 -0.4316 3.5085
H -1.0593 1.9807 -0.3688
C 1.4207 0.1261 -2.2207
H -0.4540 -0.7981 -2.6043
O 2.9021 1.0871 -0.6302
O -1.9398 0.5658 4.0739
C -0.3802 -1.3092 0.0702
C -0.9554 1.0261 0.1302
C -1.1592 -0.3088 2.0899
H -1.6508 1.7695 2.0369